# Bond strengths, calculated (gas phase, 298.15 K, ±2 kJ/mol)

## COC(=O)CCCCCOC(C)=O

bond: radicals formed, bond dissociation enthalpy (kJ/mol)
- C-C: [CH2]C(=O)OC + [CH2]CCCOC(C)=O, 360.2
- C-O: methyl radical ([CH3]) + CC(=O)OCCCCCC([O])=O, 365.5
- C-O: [CH2]CCCCC(=O)OC + CC([O])=O, 373.8
- C-C: [CH2]CCCC(=O)OC + [CH2]OC(C)=O, 374.3
- C-C: [CH2]CC(=O)OC + [CH2]CCOC(C)=O, 375.0
- C-C: [CH2]CCC(=O)OC + [CH2]COC(C)=O, 379.3
- C-C: COC(=O)CCCCCO[C]=O + methyl radical ([CH3]), 392.0
- C-C: CO[C]=O + [CH2]CCCCOC(C)=O, 393.9
- C-H: COC(=O)[CH]CCCCOC(C)=O + hydrogen atom ([H]), 394.3
- C-H: COC(=O)CCCC[CH]OC(C)=O + hydrogen atom ([H]), 409.8
- C-H: [CH2]C(=O)OCCCCCC(=O)OC + hydrogen atom ([H]), 411.9
- C-H: COC(=O)C[CH]CCCOC(C)=O + hydrogen atom ([H]), 413.8
- C-H: COC(=O)CC[CH]CCOC(C)=O + hydrogen atom ([H]), 413.9
- C-H: [CH2]OC(=O)CCCCCOC(C)=O + hydrogen atom ([H]), 417.6
- C-O: COC(=O)CCCCC[O] + acetyl radical (C[C]=O), 419.3
- C-H: COC(=O)CCC[CH]COC(C)=O + hydrogen atom ([H]), 419.3
- C-O: methoxy radical (C[O]) + CC(=O)OCCCCC[C]=O, 419.8

## COC(=O)CCCCCS

- C-S: [CH2]CCCCC(=O)OC + sulfanyl radical ([SH]), 317.4
- C-C: [CH2]CCCC(=O)OC + [CH2]S, 352.6
- C-C: [CH2]C(=O)OC + [CH2]CCCS, 364.4
- S-H: COC(=O)CCCCC[S] + hydrogen atom ([H]), 367.1
- C-O: methyl radical ([CH3]) + [O]C(=O)CCCCCS, 369.8
- C-C: [CH2]CCC(=O)OC + [CH2]CS, 375.4
- C-C: [CH2]CC(=O)OC + [CH2]CCS, 377.9
- C-H: COC(=O)[CH]CCCCS + hydrogen atom ([H]), 394.2
- C-C: CO[C]=O + [CH2]CCCCS, 398.0
- C-H: COC(=O)CCCC[CH]S + hydrogen atom ([H]), 399.0
- C-H: COC(=O)CCC[CH]CS + hydrogen atom ([H]), 411.1
- C-H: COC(=O)CC[CH]CCS + hydrogen atom ([H]), 413.8
- C-H: COC(=O)C[CH]CCCS + hydrogen atom ([H]), 415.3
- C-H: [CH2]OC(=O)CCCCCS + hydrogen atom ([H]), 416.4
- C-O: methoxy radical (C[O]) + O=[C]CCCCCS, 423.4

## COCCCCCBr

- C-Br: [CH2]CCCCOC + bromine atom ([Br]), 298.6
- C-O: methyl radical ([CH3]) + [O]CCCCCBr, 349.9
- C-O: methoxy radical (C[O]) + [CH2]CCCCBr, 359.6
- C-C: [CH2]OC + [CH2]CCCBr, 361.3
- C-C: [CH2]CCOC + [CH2]CBr, 365.3
- C-C: [CH2]CCCOC + [CH2]Br, 375.6
- C-C: [CH2]COC + [CH2]CCBr, 377.0
- C-H: CO[CH]CCCCBr + hydrogen atom ([H]), 397.5
- C-H: COCCC[CH]CBr + hydrogen atom ([H]), 400.1
- C-H: [CH2]OCCCCCBr + hydrogen atom ([H]), 401.6
- C-H: COCC[CH]CCBr + hydrogen atom ([H]), 412.1
- C-H: COCCCC[CH]Br + hydrogen atom ([H]), 413.3
- C-H: COC[CH]CCCBr + hydrogen atom ([H]), 415.6